Calculated vibrations (isolated molecules, harmonic)

O=C(CF)c1ccnnc1, C6H5FN2O

Harmonic vibrations (cm^-1): 50, 78, 128, 179, 243, 362, 371, 424, 507, 555, 670, 672, 764, 768, 874, 953, 1002, 1012, 1017, 1069, 1090, 1113, 1116, 1157, 1259, 1313, 1322, 1379, 1397, 1489, 1494, 1591, 1627, 1755, 3056, 3142, 3201, 3214, 3217
Zero-point energy: 2.891 eV
Entropy at 298.15 K (vibrations below 60 cm^-1 counted as 60): 385.4 J/(mol K)
Rotational constants (GHz): 2.578, 1.002, 0.755

O=C(CF)c1nc(Cl)n[nH]1, C4H3ClFN3O

Harmonic vibrations (cm^-1): 74, 79, 100, 141, 263, 302, 323, 341, 478, 528, 582, 639, 718, 736, 805, 982, 1006, 1018, 1092, 1162, 1170, 1270, 1287, 1350, 1401, 1436, 1477, 1492, 1566, 1778, 3060, 3110, 3651
Zero-point energy: 2.195 eV
Entropy at 298.15 K (vibrations below 60 cm^-1 counted as 60): 397.0 J/(mol K)
Rotational constants (GHz): 3.056, 0.550, 0.467

O=C(CF)n1ccnc1C(=O)S(=O)(=O)Nc1nnns1, C7H5FN6O4S2

Harmonic vibrations (cm^-1): 18, 32, 39, 45, 64, 119, 132, 140, 141, 164, 181, 210, 226, 252, 290, 307, 324, 332, 367, 415, 505, 522, 551, 569, 592, 597, 606, 629, 655, 666, 668, 692, 704, 745, 761, 799, 884, 901, 913, 939, 953, 1034, 1065, 1081, 1104, 1143, 1165, 1205, 1232, 1267, 1273, 1321, 1330, 1390, 1395, 1407, 1435, 1447, 1469, 1486, 1512, 1550, 1774, 1812, 3092, 3155, 3274, 3296, 3462
Zero-point energy: 4.081 eV
Entropy at 298.15 K (vibrations below 60 cm^-1 counted as 60): 572.3 J/(mol K)
Rotational constants (GHz): 0.546, 0.193, 0.177

O=C(CN(O)C(F)(F)F)c1cccnc1, C8H7F3N2O2

Harmonic vibrations (cm^-1): 34, 41, 71, 99, 114, 159, 205, 214, 276, 319, 362, 385, 402, 417, 445, 465, 493, 586, 601, 621, 631, 655, 716, 726, 812, 824, 875, 943, 969, 996, 1018, 1019, 1042, 1044, 1066, 1129, 1156, 1195, 1217, 1259, 1269, 1278, 1287, 1347, 1368, 1411, 1441, 1452, 1466, 1519, 1617, 1638, 1750, 3022, 3114, 3176, 3181, 3205, 3218, 3785
Zero-point energy: 4.162 eV
Entropy at 298.15 K (vibrations below 60 cm^-1 counted as 60): 478.3 J/(mol K)
Rotational constants (GHz): 1.577, 0.271, 0.247

O=C(CN(O)c1nnoc1F)[C@@H]1CCc2nnsc2C1, C10H10FN5O3S

Harmonic vibrations (cm^-1): 18, 23, 34, 56, 79, 85, 136, 157, 161, 185, 216, 230, 279, 288, 291, 317, 332, 364, 434, 441, 462, 480, 506, 537, 548, 578, 624, 624, 644, 668, 680, 698, 734, 757, 797, 830, 847, 889, 911, 924, 944, 966, 992, 1017, 1046, 1070, 1112, 1128, 1142, 1167, 1181, 1213, 1231, 1255, 1275, 1296, 1298, 1313, 1322, 1349, 1370, 1387, 1406, 1414, 1426, 1446, 1453, 1484, 1485, 1490, 1502, 1566, 1706, 1775, 3006, 3027, 3041, 3044, 3053, 3078, 3092, 3096, 3102, 3763
Zero-point energy: 5.790 eV
Entropy at 298.15 K (vibrations below 60 cm^-1 counted as 60): 568.3 J/(mol K)
Rotational constants (GHz): 0.984, 0.106, 0.103